## Computed bonds broken and formed (gas phase, 298.15 K, bond dissociation enthalpies in kcal/mol, machine-learned potential, ±0.5 kcal/mol)

CC(C=O)C=CCC(=O)O + chloromethane (CCl) → CCC=CC(C)C=O + O=C(O)Cl: ΔH 2.1 kcal/mol
  broken: C-C in CC(C=O)C=CCC(=O)O 77.7, C-Cl in chloromethane (CCl) 83.6
  formed: C-C in CCC=CC(C)C=O 75.1, C-Cl in O=C(O)Cl 84.1

CCC=CCC=O + methane (C) → CCC=CCC + formaldehyde (C=O): ΔH 10.2 kcal/mol
  broken: C-C in CCC=CCC=O 68.5, C-H in methane (C) 104.7
  formed: C-C in CCC=CCC 74.9, C-H in formaldehyde (C=O) 88.1

CN(C)C=CC(C=O)CO + hydrogen chloride (Cl) → CN(C)C=CC(Cl)(C=O)CO + hydrogen ([H][H]): ΔH 15.6 kcal/mol
  broken: C-H in CN(C)C=CC(C=O)CO 73.9, Cl-H in hydrogen chloride (Cl) 103.0
  formed: C-Cl in CN(C)C=CC(Cl)(C=O)CO 57.2, H-H in hydrogen ([H][H]) 104.1

CN(C)C=CC(Cl)C=O + chloromethane (CCl) → acetaldehyde (CC=O) + CN(C)C=CC(Cl)Cl: ΔH -0.5 kcal/mol
  broken: C-C in CN(C)C=CC(Cl)C=O 65.4, C-Cl in chloromethane (CCl) 83.6
  formed: C-C in acetaldehyde (CC=O) 84.4, C-Cl in CN(C)C=CC(Cl)Cl 65.1